Calculated geometry and vibrations (gas phase, Å, at the energy minimum)

CN(/C=C\c1ccc(Cl)cc1)CCC(=O)O, C12H14ClNO2:

30
C12H14ClNO2
C 1.714 0.521 -0.608
N 0.699 1.541 -0.504
C -0.587 1.365 -0.960
C -1.233 0.233 -1.312
C -0.860 -1.164 -1.051
C -0.390 -1.577 0.201
C -0.086 -2.908 0.457
C -0.264 -3.850 -0.546
Cl 0.110 -5.514 -0.236
C -0.755 -3.479 -1.792
C -1.052 -2.144 -2.032
C 1.003 2.700 0.298
C 0.866 2.446 1.803
C -0.574 2.189 2.152
O -1.478 2.947 1.917
O -0.761 0.995 2.749
H 2.682 1.010 -0.726
H 1.766 -0.147 0.257
H 1.519 -0.090 -1.486
H -1.112 2.305 -1.091
H -2.173 0.382 -1.827
H -0.289 -0.850 0.996
H 0.273 -3.217 1.428
H -0.896 -4.226 -2.558
H -1.431 -1.853 -3.003
H 2.025 3.017 0.085
H 0.328 3.508 0.017
H 1.182 3.335 2.351
H 1.486 1.608 2.114
H -1.711 0.916 2.908

Frequencies (harmonic, cm-1): 28, 34, 40, 49, 63, 78, 125, 170, 184, 225, 252, 284, 310, 329, 390, 402, 423, 435, 459, 494, 548, 562, 631, 634, 641, 707, 718, 735, 749, 792, 824, 836, 850, 898, 947, 957, 970, 993, 995, 1033, 1053, 1093, 1118, 1120, 1148, 1153, 1196, 1200, 1228, 1240, 1262, 1300, 1308, 1325, 1331, 1393, 1415, 1426, 1440, 1456, 1471, 1481, 1491, 1497, 1524, 1534, 1605, 1641, 1686, 1817, 3005, 3043, 3067, 3071, 3102, 3131, 3132, 3148, 3174, 3181, 3187, 3207, 3210, 3756
Zero-point energy: 635 kJ/mol
Entropy at 298.15 K (vibrations below 60 cm^-1 counted as 60): 535.8 J/(mol K)
Rotational constants (GHz): 0.944, 0.221, 0.207

CS(=O)(=O)COCC1CC1, C6H12O3S:

22
C6H12O3S
C 2.071 -0.782 1.778
S 1.397 -1.857 0.552
O 0.006 -2.048 0.855
O 2.262 -2.989 0.387
C 1.523 -0.871 -0.947
O 0.830 0.326 -0.831
C -0.545 0.240 -1.239
C -1.246 1.470 -0.772
C -1.718 1.503 0.653
C -2.714 1.369 -0.465
H 3.120 -0.606 1.562
H 1.501 0.142 1.778
H 1.959 -1.307 2.724
H 2.583 -0.666 -1.096
H 1.160 -1.523 -1.748
H -0.575 0.145 -2.329
H -1.006 -0.641 -0.790
H -0.895 2.399 -1.199
H -1.519 0.625 1.250
H -1.673 2.443 1.180
H -3.189 0.409 -0.602
H -3.333 2.221 -0.699

Frequencies (harmonic, cm-1): 20, 46, 77, 156, 176, 188, 211, 253, 309, 341, 379, 404, 449, 490, 542, 694, 785, 792, 824, 850, 923, 930, 957, 971, 990, 1022, 1046, 1056, 1084, 1135, 1146, 1175, 1205, 1218, 1227, 1273, 1305, 1329, 1352, 1374, 1384, 1453, 1458, 1467, 1472, 1477, 1520, 1523, 3014, 3031, 3063, 3086, 3118, 3143, 3150, 3171, 3176, 3178, 3233, 3245
Zero-point energy: 479 kJ/mol
Entropy at 298.15 K (vibrations below 60 cm^-1 counted as 60): 436.8 J/(mol K)
Rotational constants (GHz): 2.483, 0.620, 0.591

CS[C@]1(NC(C)=O)C[C@@H]2CCO[C@@H]21, C9H15NO2S:

28
C9H15NO2S
C 0.689 -0.667 2.788
S 1.707 -0.505 1.306
C 0.434 -0.339 0.049
N -0.253 -1.617 -0.063
C -1.257 -1.867 -0.946
C -1.736 -3.298 -0.993
O -1.749 -0.999 -1.648
C 0.993 0.253 -1.276
C -0.015 1.423 -1.196
C 0.547 2.803 -0.881
C 0.837 2.717 0.613
O -0.176 1.861 1.149
C -0.521 0.906 0.172
H 1.375 -0.840 3.614
H 0.012 -1.514 2.709
H 0.133 0.251 2.951
H 0.209 -2.401 0.366
H -1.233 -3.944 -0.277
H -2.805 -3.309 -0.799
H -1.576 -3.680 -1.999
H 0.856 -0.405 -2.130
H 2.040 0.550 -1.206
H -0.752 1.415 -1.990
H -0.210 3.563 -1.073
H 1.437 3.042 -1.462
H 1.823 2.284 0.801
H 0.762 3.670 1.132
H -1.569 0.648 0.286

Frequencies (harmonic, cm-1): 34, 77, 91, 98, 122, 128, 155, 182, 212, 235, 292, 300, 322, 356, 419, 475, 517, 536, 627, 637, 659, 715, 736, 781, 842, 868, 888, 918, 955, 966, 977, 984, 986, 1008, 1016, 1056, 1062, 1073, 1119, 1130, 1170, 1185, 1204, 1236, 1244, 1272, 1281, 1295, 1326, 1334, 1347, 1356, 1394, 1405, 1467, 1470, 1480, 1489, 1491, 1502, 1518, 1531, 1740, 3037, 3052, 3058, 3058, 3061, 3109, 3121, 3136, 3138, 3142, 3144, 3147, 3155, 3161, 3621
Zero-point energy: 619 kJ/mol
Entropy at 298.15 K (vibrations below 60 cm^-1 counted as 60): 484.5 J/(mol K)
Rotational constants (GHz): 1.014, 0.625, 0.463